# Bond lengths and angles of C[C@H]1C[C@@H](CO)CC[C@H](C(F)(F)F)N1 (calculated, gas phase, atoms numbered as in the SMILES, hydrogens last)

bond: length (Å)
C1-C2: 1.520
C2-C3: 1.527
C3-C4: 1.526
C4-C5: 1.517
C5-O6: 1.422
C4-C7: 1.528
C7-C8: 1.528
C8-C9: 1.525
C9-C10: 1.522
C10-F11: 1.343
C10-F12: 1.340
C10-F13: 1.339
C9-N14: 1.447
N14-C2: 1.467
C1-H15: 1.091
C1-H16: 1.090
C1-H17: 1.088
C2-H18: 1.095
C3-H19: 1.095
C3-H20: 1.094
C4-H21: 1.096
C5-H22: 1.096
C5-H23: 1.094
O6-H24: 0.958
C7-H25: 1.094
C7-H26: 1.089
C8-H27: 1.089
C8-H28: 1.092
C9-H29: 1.094
N14-H30: 1.010

angle: value (degrees)
C1-C2-C3: 110.1
C1-C2-N14: 108.0
C3-C2-N14: 109.9
C2-C3-C4: 115.8
C3-C4-C5: 108.8
C3-C4-C7: 114.7
C5-C4-C7: 110.5
C4-C5-O6: 108.7
C4-C7-C8: 113.3
C7-C8-C9: 113.3
C8-C9-C10: 110.3
C8-C9-N14: 113.2
C10-C9-N14: 112.4
C9-C10-F11: 111.0